Conformers of 2-isopropylfuran, CC(C)c1ccco1, computed (gas phase, atoms numbered as in the SMILES, hydrogens last, ±0.1 kcal/mol)

| conformer | shape | relative energy (kcal/mol) |
| --- | --- | --- |
| 1 | C1-C2-C4-C5 119° | 0.00 |
| 2 | C1-C2-C4-C5 -63° | 1.18 |